Computed isomers (gas phase, 298.15 K)

**C16H20N2O2 (±0.013 eV)**

isomer: ΔH relative to the lowest isomer listed (eV)
C=C(C(=O)O)[C@H]1CCC[C@]2(C)CNc3ccncc3[C@@H]12: 0.377
C=C(C(=O)O)[C@H]1CCC[C@@]2(C)CNc3ccncc3[C@@H]12: 0.188
C=C(C(=O)O)[C@H]1CCC[C@@]2(C)CNc3ccncc3[C@H]12: 0.147
C=C(C(=O)O)[C@H]1CCC[C@]2(C)CNc3ccncc3[C@H]12: 0.000

**C12H15FO4S (±0.03 eV)**

O=S(=O)(c1ccc(O)c(F)c1O)C1CCCCC1: 0.138
C[C@H](CS(C)(=O)=O)OC(=O)Cc1ccc(F)cc1: 0.000

**C10H8ClN3O2S (±0.012 eV)**

NS(=O)(=O)/C=C\c1ccc2ncc(Cl)nc2c1: 0.207
NS(=O)(=O)/C=C/c1ccc2ncc(Cl)nc2c1: 0.000